# Conformers of CCOc1cccnc1[C@H](C)[C@H](O)C(C)(C)C, calculated (gas phase, atoms numbered as in the SMILES, hydrogens last, ±0.4 kJ/mol)

conformer: shape | ΔE (kJ/mol)
- 1: C1-C2-O3-C4 179°; C2-O3-C4-C5 0°; N8-C9-C10-C11 70°; C9-C10-C12-O13 62°; C10-C12-O13-H31 -37°; hydrogen bond O13-H···N8 1.93 Å | 0.00
- 2: C1-C2-O3-C4 -79°; C2-O3-C4-C5 -4°; N8-C9-C10-C11 70°; C9-C10-C12-O13 62°; C10-C12-O13-H31 -36°; hydrogen bond O13-H···N8 1.94 Å | 5.68
- 3: C1-C2-O3-C4 -178°; C2-O3-C4-C5 -97°; N8-C9-C10-C11 67°; C9-C10-C12-O13 64°; C10-C12-O13-H31 -38°; hydrogen bond O13-H···N8 1.96 Å | 9.74